Computed conformers (gas phase, atoms numbered as in the SMILES, hydrogens last, ±0.1 kcal/mol)

CC(C)(C)[C@@]1(C(=O)C2CCCCC2)CCCCO1:

conformer: shape, energy above the lowest (kcal/mol)
1: C1-C2-C5-C6 169°; C2-C5-C6-O7 78°; C5-C6-C8-C9 -88°, 0.00
2: C1-C2-C5-C6 -70°; C2-C5-C6-O7 57°; C5-C6-C8-C9 -153°, 1.90
3: C1-C2-C5-C6 48°; C2-C5-C6-O7 52°; C5-C6-C8-C9 -152°, 3.28
4: C1-C2-C5-C6 168°; C2-C5-C6-O7 -78°; C5-C6-C8-C9 -74°; C2 on C5 equatorial; C6 on C5 axial; C6 on C8 axial, 4.88

CC(C)(C)[C@@]1(C(=O)Nc2cnnnc2)CNCCC[C@@H]1S:

1: C1-C2-C5-C6 58°; C2-C5-C6-O7 -21°; C5-C6-N8-C9 173°; C6-N8-C9-C10 -176°; C19-C20-S21-H44 -68°; hydrogen bond N8-H···N16 1.84 Å, 0.00
2: C1-C2-C5-C6 65°; C2-C5-C6-O7 -8°; C5-C6-N8-C9 175°; C6-N8-C9-C10 -8°; C19-C20-S21-H44 -41°; hydrogen bond N8-H···N16 1.87 Å, 0.01
3: C1-C2-C5-C6 166°; C2-C5-C6-O7 71°; C5-C6-N8-C9 179°; C6-N8-C9-C10 -173°; C19-C20-S21-H44 35°, 0.57
4: C1-C2-C5-C6 -64°; C2-C5-C6-O7 90°; C5-C6-N8-C9 176°; C6-N8-C9-C10 -10°; C19-C20-S21-H44 -84°, 1.68
5: C1-C2-C5-C6 83°; C2-C5-C6-O7 104°; C5-C6-N8-C9 175°; C6-N8-C9-C10 180°; C19-C20-S21-H44 -26°, 2.42

CC(C)(C)[C@@]1(C(=O)Nc2cnnnc2)CNCCC[C@H]1S:

1: C1-C2-C5-C6 -41°; C2-C5-C6-O7 -58°; C5-C6-N8-C9 178°; C6-N8-C9-C10 20°; C19-C20-S21-H44 59°; hydrogen bond N8-H···N16 1.87 Å, 0.00
2: C1-C2-C5-C6 -42°; C2-C5-C6-O7 -73°; C5-C6-N8-C9 -178°; C6-N8-C9-C10 -168°; C19-C20-S21-H44 51°; hydrogen bond N8-H···N16 1.83 Å, 0.44
3: C1-C2-C5-C6 -160°; C2-C5-C6-O7 -64°; C5-C6-N8-C9 180°; C6-N8-C9-C10 -167°; C19-C20-S21-H44 -59°; hydrogen bond N8-H···N16 1.85 Å, 0.46
4: C1-C2-C5-C6 167°; C2-C5-C6-O7 80°; C5-C6-N8-C9 176°; C6-N8-C9-C10 -171°; C19-C20-S21-H44 -65°, 0.81
5: C1-C2-C5-C6 169°; C2-C5-C6-O7 84°; C5-C6-N8-C9 177°; C6-N8-C9-C10 11°; C19-C20-S21-H44 70°, 2.47

CC(C)(C)[C@@]1(C(=O)Nc2nnco2)N[C@@H]1B(O)O:

1: C1-C2-C5-C6 178°; C2-C5-C6-O7 -88°; C5-C6-N8-C9 -175°; C6-N8-C9-N10 151°; N14-C15-B16-O17 81°; hydrogen bond O18-H···O7 1.89 Å, 0.00
2: C1-C2-C5-C6 -51°; C2-C5-C6-O7 -80°; C5-C6-N8-C9 -176°; C6-N8-C9-N10 156°; N14-C15-B16-O17 167°, 1.08
3: C1-C2-C5-C6 -170°; C2-C5-C6-O7 -79°; C5-C6-N8-C9 180°; C6-N8-C9-N10 -2°; N14-C15-B16-O17 168°, 1.11
4: C1-C2-C5-C6 169°; C2-C5-C6-O7 84°; C5-C6-N8-C9 -25°; C6-N8-C9-N10 -127°; N14-C15-B16-O17 160°, 1.28
5: C1-C2-C5-C6 178°; C2-C5-C6-O7 95°; C5-C6-N8-C9 178°; C6-N8-C9-N10 15°; N14-C15-B16-O17 174°, 3.76

CC(C)(C)[C@@]1(C(=O)O)C[C@@H](/C=N/O)CO1:

1: C1-C2-C5-C6 50°; C2-C5-C6-O7 73°; C5-C6-O8-H25 -4°; C9-C10-C11-N12 -127°; C11-N12-O13-H30 -179°; hydrogen bond O8-H···O15 1.86 Å, 0.00
2: C1-C2-C5-C6 -70°; C2-C5-C6-O7 73°; C5-C6-O8-H25 -4°; C9-C10-C11-N12 119°; C11-N12-O13-H30 -180°; hydrogen bond O8-H···O15 1.85 Å, 0.08
3: C1-C2-C5-C6 50°; C2-C5-C6-O7 72°; C5-C6-O8-H25 -3°; C9-C10-C11-N12 2°; C11-N12-O13-H30 179°; hydrogen bond O8-H···O15 1.85 Å, 0.57

CC(C)(C)[C@@]1(C(=O)O)C[C@H](/C=N\O)CO1:

1: C1-C2-C5-C6 -70°; C2-C5-C6-O7 73°; C5-C6-O8-H25 -5°; C9-C10-C11-N12 172°; C11-N12-O13-H30 -178°; hydrogen bond O8-H···O15 1.86 Å, 0.00
2: C1-C2-C5-C6 57°; C2-C5-C6-O7 78°; C5-C6-O8-H25 -3°; C9-C10-C11-N12 166°; C11-N12-O13-H30 -178°; hydrogen bond O8-H···O15 1.90 Å, 0.64
3: C1-C2-C5-C6 168°; C2-C5-C6-O7 72°; C5-C6-O8-H25 -4°; C9-C10-C11-N12 80°; C11-N12-O13-H30 180°; hydrogen bond O8-H···O15 1.86 Å, 0.68
4: C1-C2-C5-C6 178°; C2-C5-C6-O7 77°; C5-C6-O8-H25 -2°; C9-C10-C11-N12 115°; C11-N12-O13-H30 -180°; hydrogen bond O8-H···O15 1.89 Å, 0.96
5: C1-C2-C5-C6 -62°; C2-C5-C6-O7 78°; C5-C6-O8-H25 -3°; C9-C10-C11-N12 87°; C11-N12-O13-H30 179°; hydrogen bond O8-H···O15 1.89 Å, 0.96